Computed electron affinities of radicals (isolated molecules, 298.15 K, machine-learned potential, ±2 kJ/mol)

radical	anion	electron affinity (kJ/mol)
C=CC=C(C(=O)[C](F)F)C(C)(C)C	C=CC=C(C(=O)[C-](F)F)C(C)(C)C	200
CC[CH]C(=O)Nc1cccc(S)c1	CC[CH-]C(=O)Nc1cccc(S)c1	185
CCCC(=O)[N]c1cccc(S)c1	CCCC(=O)[N-]c1cccc(S)c1	278
CCCC(=O)Nc1cccc([S])c1	CCCC(=O)Nc1cccc([S-])c1	243
[C]#CCNS(=O)(=O)c1cccc(N)c1	[C-]#CCNS(=O)(=O)c1cccc(N)c1	376
C#CC[N]S(=O)(=O)c1cccc(N)c1	C#CC[N-]S(=O)(=O)c1cccc(N)c1	314
C#CCNS(=O)(=O)c1cccc([NH])c1	C#CCNS(=O)(=O)c1cccc([NH-])c1	226
[CH2]C(=O)NCCC(C)Cc1ccccc1	[CH2-]C(=O)NCCC(C)Cc1ccccc1	176
CC(=O)[N]CCC(C)Cc1ccccc1	CC(=O)[N-]CCC(C)Cc1ccccc1	281
CC(C)(C)CC([NH])CF	CC(C)(C)CC([NH-])CF	129
[CH2]C(=O)NC(N)C(=O)NCS	[CH2-]C(=O)NC(N)C(=O)NCS	212
CC(=O)[N]C(N)C(=O)NCS	CC(=O)[N-]C(N)C(=O)NCS	335
CC(=O)N[C](N)C(=O)NCS	CC(=O)N[C-](N)C(=O)NCS	141
CC(=O)NC([NH])C(=O)NCS	CC(=O)NC([NH-])C(=O)NCS	212
CC(=O)NC(N)C(=O)[N]CS	CC(=O)NC(N)C(=O)[N-]CS	347
CC(=O)NC(N)C(=O)NC[S]	CC(=O)NC(N)C(=O)NC[S-]	256
N#Cc1ccc([N]C(=O)NBr)cc1	N#Cc1ccc([N-]C(=O)NBr)cc1	341
N#Cc1ccc(NC(=O)[N]Br)cc1	N#Cc1ccc(NC(=O)[N-]Br)cc1	344
O=C([N]c1ccncn1)c1ccc2nscc2c1	O=C([N-]c1ccncn1)c1ccc2nscc2c1	365
COc1cnnc([S])c1	COc1cnnc([S-])c1	278
[CH2]C(=O)Nc1nccc(S(C)(=O)=O)n1	[CH2-]C(=O)Nc1nccc(S(C)(=O)=O)n1	234
CC(=O)[N]c1nccc(S(C)(=O)=O)n1	CC(=O)[N-]c1nccc(S(C)(=O)=O)n1	348
[CH2]S(=O)(=O)c1ccnc(NC(C)=O)n1	[CH2-]S(=O)(=O)c1ccnc(NC(C)=O)n1	285